Geometry and vibrations of CC(C)(N)CCN, C5H14N2, calculated (isolated molecules, Å, at the energy minimum)

21
C5H14N2
N 0.6292 1.0749 -1.0860
H 0.0019 2.4475 1.0960
C 1.4519 -0.6286 0.5329
H 2.4743 -0.2484 0.5190
H 1.7236 2.0534 1.1095
H -2.4132 -1.4744 -0.0148
C -1.3813 -1.2371 -0.2963
H 0.5011 0.3353 -1.7672
H 1.2755 -1.0863 1.5087
C -0.9796 0.0389 0.4296
H 0.6430 1.2896 2.2779
H -1.1642 -0.1218 1.4950
H -1.5407 -1.9531 -2.2087
H 1.3698 -1.3991 -0.2329
N -1.2021 -1.1202 -1.7463
H -1.7566 -0.3479 -2.0957
C 0.7214 1.6444 1.2501
C 0.4700 0.5129 0.2609
H -1.6321 0.8574 0.1132
H -0.7641 -2.0679 0.0474
H 1.5723 1.4305 -1.1923

Vibrational wavenumbers, cm⁻¹: 83, 165, 239, 254, 259, 310, 315, 354, 390, 418, 430, 452, 556, 732, 841, 873, 896, 940, 966, 975, 988, 1008, 1052, 1096, 1119, 1156, 1254, 1262, 1310, 1341, 1344, 1395, 1413, 1417, 1434, 1472, 1489, 1493, 1507, 1513, 1534, 1648, 1658, 2990, 3021, 3025, 3030, 3063, 3079, 3094, 3103, 3113, 3120, 3472, 3494, 3563, 3583
Zero-point energy: 123.1 kcal/mol
Entropy at 298.15 K (vibrations below 60 cm^-1 counted as 60): 371.3 J/(mol K)
Rotational constants (GHz): 3.919, 1.762, 1.690